Reaction energies (calculated, isolated molecules, 298.15 K, ±0.4 to 1 kcal/mol)

reaction: type; heat of reaction (kcal/mol); ΔG (kcal/mol); log10 K
C=NC(=O)CP(C)C + hydrogen, [H][H] ⇌ CNC(=O)CP(C)C: hydrogenation of the C=N bond; -36.6; -28.7; 21.1
C=NC(=O)CP(C)C + methane, C ⇌ C=NC=O + CCP(C)C: exchange of groups with methane; 13.7; 11.1; -8.1
C=NC(=O)CP(C)C + chlorine, ClCl ⇌ C=NC(=O)CP(C)CCl + hydrogen chloride, Cl: chlorination of a saturated carbon; -26.0; -25.4; 18.6
C=NC(=O)CP(C)C + chlorine, ClCl ⇌ C=NC(=O)C(Cl)P(C)C + hydrogen chloride, Cl: chlorination of a saturated carbon; -25.3; -25.0; 18.3
CC(=O)CC(=O)c1cccc(O)c1 + nitric acid, O[N+](=O)[O-] ⇌ CC(=O)CC(=O)c1cc(O)cc([N+](=O)[O-])c1 + water, O: nitration of the aromatic ring with nitric acid; -28.7; -27.0; 19.8
CC(=O)CC(=O)c1cccc(O)c1 + water, O ⇌ CC(O)(O)CC(=O)c1cccc(O)c1: hydration of the carbonyl group; -7.5; 5.1; -3.7
CC(=O)CC(=O)c1cccc(O)c1 + methylamine, CN ⇌ CN=C(CC(C)=O)c1cccc(O)c1 + water, O: imine formation with methylamine; 0.0; 1.2; -0.9
CC(=O)CC(=O)c1cccc(O)c1 + chlorine, ClCl ⇌ CC(=O)C(Cl)C(=O)c1cccc(O)c1 + hydrogen chloride, Cl: chlorination of a saturated carbon; -24.3; -23.5; 17.2
CN(C)[N+](=O)[O-] + chlorine, ClCl ⇌ CN(CCl)[N+](=O)[O-] + hydrogen chloride, Cl: chlorination of a saturated carbon; -29.4; -28.6; 21.0
C#Cn1nnnc1Cl + hydrogen, [H][H] ⇌ C=Cn1nnnc1Cl: hydrogenation of the C#C bond to C=C; -54.3; -45.4; 33.3
C=CC1CCCC(C(N)=O)O1 + water, O ⇌ CC(O)C1CCCC(C(N)=O)O1: addition of water to the C=C bond; -10.2; 1.2; -0.9
C=CC1CCCC(C(N)=O)O1 + water, O ⇌ C=CC1CCCC(C(=O)O)O1 + ammonia, N: hydrolysis of the C(=O)-N bond; 3.9; 4.2; -3.1
C=CC1CCCC(C(N)=O)O1 + hydrogen chloride, Cl ⇌ CC(Cl)C1CCCC(C(N)=O)O1: addition of hydrogen chloride to the C=C bond; -17.7; -6.6; 4.8
C=CC1CCCC(C(N)=O)O1 + 1,3-butadiene, C=CC=C ⇌ NC(=O)C1CCCC(C2CC=CCC2)O1: Diels-Alder reaction with 1,3-butadiene; -40.4; -25.3; 18.6
COC(C)(O)F + chlorine, ClCl ⇌ COC(O)(F)CCl + hydrogen chloride, Cl: chlorination of a saturated carbon; -26.2; -25.7; 18.9
COC(C)(O)F ⇌ C=C(F)OC + water, O: loss of water; 25.6; 14.5; -10.6
COC(C)(O)F + methane, C ⇌ ethane, CC + COC(O)F: exchange of groups with methane; 8.5; 7.4; -5.4
COC(C)(O)F + chlorine, ClCl ⇌ CC(O)(F)OCCl + hydrogen chloride, Cl: chlorination of a saturated carbon; -30.4; -29.5; 21.6
CC(=O)Oc1cscc1N + water, O ⇌ acetic acid, CC(=O)O + Nc1cscc1O: hydrolysis of the C(=O)-O bond; -0.4; -2.7; 2.0
CC(=O)Oc1cscc1N + chlorine, ClCl ⇌ CC(=O)Oc1c(N)csc1Cl + hydrogen chloride, Cl: chlorination of the aromatic ring; -24.8; -24.5; 18.0
CC(=O)Oc1cscc1N + nitric acid, O[N+](=O)[O-] ⇌ CC(=O)Oc1csc([N+](=O)[O-])c1N + water, O: nitration of the aromatic ring with nitric acid; -32.0; -30.7; 22.5
CC(=O)Oc1cscc1N + methane, C ⇌ ethane, CC + Nc1cscc1OC=O: exchange of groups with methane; 10.4; 10.3; -7.5
BrCOc1cccc(Cc2ccccc2)c1 + chlorine, ClCl ⇌ Clc1cccc(Cc2cccc(OCBr)c2)c1 + hydrogen chloride, Cl: chlorination of the aromatic ring; -29.8; -29.0; 21.3
BrCOc1cccc(Cc2ccccc2)c1 + methane, C ⇌ Cc1cccc(OCBr)c1 + toluene, Cc1ccccc1: exchange of groups with methane; 3.0; -1.2; 0.9
BrCOc1cccc(Cc2ccccc2)c1 + chlorine, ClCl ⇌ ClC(Br)Oc1cccc(Cc2ccccc2)c1 + hydrogen chloride, Cl: chlorination of a saturated carbon; -25.4; -24.7; 18.1
BrCOc1cccc(Cc2ccccc2)c1 + nitric acid, O[N+](=O)[O-] ⇌ O=[N+]([O-])c1ccccc1Cc1cccc(OCBr)c1 + water, O: nitration of the aromatic ring with nitric acid; -28.8; -26.8; 19.7
OCCC(Cl)c1ccc(C(F)(F)F)cc1 + methane, C ⇌ CCC(Cl)c1ccc(C(F)(F)F)cc1 + methanol, CO: exchange of groups with methane; 6.1; 3.9; -2.9
OCCC(Cl)c1ccc(C(F)(F)F)cc1 ⇌ OCC=Cc1ccc(C(F)(F)F)cc1 + hydrogen chloride, Cl: loss of hydrogen chloride; 13.1; 1.8; -1.3
OCCC(Cl)c1ccc(C(F)(F)F)cc1 + chlorine, ClCl ⇌ OCCC(Cl)c1ccc(C(F)(F)F)c(Cl)c1 + hydrogen chloride, Cl: chlorination of the aromatic ring; -26.1; -25.2; 18.5
OCCC(Cl)c1ccc(C(F)(F)F)cc1 + nitric acid, O[N+](=O)[O-] ⇌ O=[N+]([O-])c1cc(C(Cl)CCO)ccc1C(F)(F)F + water, O: nitration of the aromatic ring with nitric acid; -22.2; -20.2; 14.8
NC(=O)C=CC=Nc1cccs1 + hydrogen, [H][H] ⇌ NC(=O)CCC=Nc1cccs1: hydrogenation of the C=C bond; -24.9; -14.8; 10.8
NC(=O)C=CC=Nc1cccs1 + water, O ⇌ NC(=O)C(O)CC=Nc1cccs1: addition of water to the C=C bond; -9.4; 3.3; -2.4
NC(=O)C=CC=Nc1cccs1 + 1,3-butadiene, C=CC=C ⇌ NC(=O)C1CC=CCC1C=Nc1cccs1: Diels-Alder reaction with 1,3-butadiene; -35.4; -19.3; 14.2
NC(=O)C=CC=Nc1cccs1 + chlorine, ClCl ⇌ NC(=O)C=CC=Nc1cc(Cl)cs1 + hydrogen chloride, Cl: chlorination of the aromatic ring; -27.3; -26.7; 19.6
CC(CC#N)CS(C)(=O)=O + methane, C ⇌ hydrogen cyanide, C#N + CCC(C)CS(C)(=O)=O: exchange of groups with methane; 11.6; 10.8; -7.9
CC(CC#N)CS(C)(=O)=O + chlorine, ClCl ⇌ CS(=O)(=O)CC(CCl)CC#N + hydrogen chloride, Cl: chlorination of a saturated carbon; -27.1; -26.5; 19.4
CC(CC#N)CS(C)(=O)=O + water, O ⇌ CC(CC(N)=O)CS(C)(=O)=O: addition of water to the C≡N bond; -19.1; -7.1; 5.2
CC(CC#N)CS(C)(=O)=O + chlorine, ClCl ⇌ CC(CC#N)CS(=O)(=O)CCl + hydrogen chloride, Cl: chlorination of a saturated carbon; -22.3; -21.6; 15.8